**Computed reaction enthalpies from bond strengths (gas phase, 298.15 K, bond dissociation enthalpies in kJ/mol, ±2 kJ/mol)**

CC(C)C1CCC(Br)C1 + chloromethane, CCl → CCC(C)C1CCC(Br)C1 + hydrogen chloride, Cl: ΔH -27 kJ/mol
  broken: C-H in CC(C)C1CCC(Br)C1 426, C-Cl in chloromethane, CCl 350
  formed: C-C in CCC(C)C1CCC(Br)C1 372, H-Cl in hydrogen chloride, Cl 431